## Tautomeric equilibria (calculated, gas phase, 298.15 K, ±3 kJ/mol)

| tautomer A | tautomer B | ΔH (A to B) (kJ/mol) | ΔG (A to B) (kJ/mol) | B at equilibrium (%) |
| --- | --- | --- | --- | --- |
| C=C(O)OC=C(O)Nc1cccc(CN)c1 | CC(=O)OCC(=O)Nc1cccc(CN)c1 | -213.8 | -216.5 | >99 |
| C=C(O)OCC(O)=Nc1cccc(CN)c1 | CC(=O)OCC(=O)Nc1cccc(CN)c1 | -164.0 | -168.8 | >99 |
| C=C(O)OCC(=O)Nc1cccc(CN)c1 | CC(=O)OCC(=O)Nc1cccc(CN)c1 | -108.2 | -111.5 | >99 |
| CC(=O)OC=C(O)Nc1cccc(CN)c1 | CC(=O)OCC(=O)Nc1cccc(CN)c1 | -107.4 | -107.4 | >99 |